One bond to hydrogen stretched or pressed: calculated positions (Å) and forces (eV/Å, ±0.009); atoms in the order of the SMILES, hydrogens last

| molecule | bond | relaxed length (Å) | length (Å) | force on H, away from its neighbour (eV/Å) | energy above the relaxed shape (eV) |
| --- | --- | --- | --- | --- | --- |
| CN(CCC(=O)O)C(=O)Cc1ccc(N)cc1 | N15–H30 | 1.007 | 0.925 | 4.780 | 0.177 |

**CN(CCC(=O)O)C(=O)Cc1ccc(N)cc1**

Positions:
C1 2.005 -1.386 -0.298
N2 1.648 -0.990 1.057
C3 1.219 -1.997 2.018
C4 -0.284 -1.966 2.248
C5 -1.059 -2.301 1.005
O6 -0.617 -2.851 0.029
O7 -2.349 -1.928 1.101
C8 1.581 0.306 1.458
O9 1.271 0.606 2.607
C10 1.806 1.379 0.410
C11 0.564 1.530 -0.439
C12 -0.684 1.701 0.164
C13 -1.836 1.819 -0.598
C14 -1.774 1.776 -1.993
N15 -2.944 1.832 -2.758
C16 -0.531 1.605 -2.601
C17 0.618 1.484 -1.828
H18 2.940 -0.919 -0.602
H19 2.139 -2.462 -0.315
H20 1.226 -1.134 -1.017
H21 1.523 -2.969 1.640
H22 1.718 -1.810 2.967
H23 -0.567 -2.690 3.015
H24 -0.589 -0.986 2.611
H25 -2.767 -2.182 0.269
H26 2.013 2.295 0.961
H27 2.662 1.159 -0.224
H28 -0.751 1.736 1.244
H29 -2.795 1.944 -0.111
H30 -3.636 2.293 -2.353
H31 -2.801 2.152 -3.702
H32 -0.464 1.560 -3.680
H33 1.573 1.349 -2.321

Forces:
C1 -0.004 0.005 -0.011
N2 0.009 0.003 -0.014
C3 -0.027 0.029 0.001
C4 0.006 0.024 0.018
C5 -0.013 0.018 0.038
O6 0.020 -0.023 -0.037
O7 -0.009 0.006 -0.009
C8 -0.005 -0.013 -0.015
O9 0.005 0.012 0.016
C10 0.004 0.000 0.028
C11 -0.016 0.000 0.017
C12 0.002 0.003 -0.018
C13 -0.041 0.021 0.009
C14 0.066 -0.084 -0.079
N15 3.535 -2.168 -2.095
C16 -0.025 0.014 0.036
C17 0.029 0.002 -0.021
H18 0.002 0.000 0.000
H19 -0.004 -0.004 0.002
H20 0.006 -0.002 0.010
H21 0.013 -0.021 -0.008
H22 -0.001 -0.002 0.008
H23 -0.002 -0.003 -0.002
H24 0.005 -0.020 -0.010
H25 0.000 -0.001 0.006
H26 0.000 -0.007 -0.007
H27 0.008 0.002 -0.009
H28 0.005 -0.001 0.009
H29 0.016 -0.012 0.000
H30 -3.616 2.306 2.113
H31 0.043 -0.078 0.027
H32 0.001 -0.003 -0.008
H33 -0.008 0.001 0.006